## Computed reaction enthalpies from bond strengths (gas phase, 298.15 K, bond dissociation enthalpies in kJ/mol, ±1.9 kJ/mol)

NC(=O)C1=CCC1 + water (O) → NC(=O)O + C1=CCC1
Broken: C-C in NC(=O)C1=CCC1 422, O-H in water (O) 496
Formed: C-O in NC(=O)O 457, C-H in C1=CCC1 467
ΔH = 918 - 924 = -6 kJ/mol